Bonds broken and formed (computed, isolated molecules, 298.15 K, bond dissociation enthalpies in kJ/mol, machine-learned potential, ±2 kJ/mol)

C#Cc1nc2ccc(N)cc2[nH]1 + chloromethane (CCl) → methylamine (CN) + C#Cc1nc2ccc(Cl)cc2[nH]1; broken N-C in C#Cc1nc2ccc(N)cc2[nH]1 434.1, C-Cl in chloromethane (CCl) 349.7; formed N-C in methylamine (CN) 352.4, C-Cl in C#Cc1nc2ccc(Cl)cc2[nH]1 405.5; ΔH 783.8 - 757.9 = 25.9 kJ/mol